Computed conformers (isolated molecules, atoms numbered as in the SMILES, hydrogens last, ±0.4 kJ/mol)

CN(/C=C/C1CC1)Cc1ccc(C#N)cc1

| conformer | shape | energy above the lowest (kJ/mol) |
| --- | --- | --- |
| 1 | C1-N2-C3-C4 -142°; C3-C4-C5-C6 141°; C1-N2-C8-C9 -153°; N2-C8-C9-C10 25° | 0.0 |
| 2 | C1-N2-C3-C4 7°; C3-C4-C5-C6 33°; C1-N2-C8-C9 -69°; N2-C8-C9-C10 -39° | 0.7 |
| 3 | C1-N2-C3-C4 8°; C3-C4-C5-C6 147°; C1-N2-C8-C9 -163°; N2-C8-C9-C10 43° | 1.4 |
| 4 | C1-N2-C3-C4 -6°; C3-C4-C5-C6 -104°; C1-N2-C8-C9 -59°; N2-C8-C9-C10 -47° | 1.4 |
| 5 | C1-N2-C3-C4 8°; C3-C4-C5-C6 147°; C1-N2-C8-C9 -161°; N2-C8-C9-C10 -142° | 1.5 |

CN(/C=C\C1CC1)Cc1ccc(C#N)cc1

| conformer | shape | energy above the lowest (kJ/mol) |
| --- | --- | --- |
| 1 | C1-N2-C3-C4 169°; C3-C4-C5-C6 -166°; C1-N2-C8-C9 -78°; N2-C8-C9-C10 -25° | 0.0 |
| 2 | C1-N2-C3-C4 2°; C3-C4-C5-C6 65°; C1-N2-C8-C9 -65°; N2-C8-C9-C10 -45° | 6.3 |
| 3 | C1-N2-C3-C4 14°; C3-C4-C5-C6 -148°; C1-N2-C8-C9 -67°; N2-C8-C9-C10 -45° | 8.0 |

C=CC[C@H](C)CF

| conformer | shape | energy above the lowest (kJ/mol) |
| --- | --- | --- |
| 1 | C1-C2-C3-C4 -115°; C2-C3-C4-C5 -171°; C3-C4-C6-F7 62° | 0.0 |
| 2 | C1-C2-C3-C4 111°; C2-C3-C4-C5 59°; C3-C4-C6-F7 -59° | 1.6 |
| 3 | C1-C2-C3-C4 111°; C2-C3-C4-C5 -179°; C3-C4-C6-F7 58° | 2.4 |
| 4 | C1-C2-C3-C4 -9°; C2-C3-C4-C5 -72°; C3-C4-C6-F7 -62° | 4.6 |
| 5 | C1-C2-C3-C4 -118°; C2-C3-C4-C5 57°; C3-C4-C6-F7 69° | 6.3 |

COCc1ccc[nH]1

| conformer | shape | energy above the lowest (kJ/mol) |
| --- | --- | --- |
| 1 | C1-O2-C3-C4 -67°; O2-C3-C4-C5 131° | 0.0 |
| 2 | C1-O2-C3-C4 178°; O2-C3-C4-C5 143° | 3.8 |
| 3 | C1-O2-C3-C4 61°; O2-C3-C4-C5 74° | 8.3 |